**Effects of one substituent, computed (isolated molecules, 298.15 K, ±2 kJ/mol)**

Bond dissociation enthalpy:

substituent: molecule, product, bond dissociation enthalpy (kJ/mol)
phenyl: Nc1ccnc(-c2ccccc2)c1, Nc1[c]c(-c2ccccc2)ncc1 + [H], 469.9
ethyl: CCc1cc(N)ccn1, CCc1[c]c(N)ccn1 + [H], 473.8
benzyl: Nc1ccnc(Cc2ccccc2)c1, Nc1[c]c(Cc2ccccc2)ncc1 + [H], 474.7
cyclopropyl: Nc1ccnc(C2CC2)c1, Nc1[c]c(C2CC2)ncc1 + [H], 475.2
amino: Nc1ccnc(N)c1, Nc1[c]c(N)ncc1 + [H], 475.9
acetamido: CC(=O)Nc1cc(N)ccn1, CC(=O)Nc1[c]c(N)ccn1 + [H], 479.6
trifluoromethyl: Nc1ccnc(C(F)(F)F)c1, Nc1[c]c(C(F)(F)F)ncc1 + [H], 480.9
chloro: Nc1ccnc(Cl)c1, Nc1[c]c(Cl)ncc1 + [H], 481.4
cyano: N#Cc1cc(N)ccn1, N#Cc1[c]c(N)ccn1 + [H], 481.6
methoxycarbonyl: COC(=O)c1cc(N)ccn1, COC(=O)c1[c]c(N)ccn1 + [H], 482.7
acetyl: CC(=O)c1cc(N)ccn1, CC(=O)c1[c]c(N)ccn1 + [H], 483.5
carbamoyl: NC(=O)c1cc(N)ccn1, NC(=O)c1[c]c(N)ccn1 + [H], 485.9

formyl: O=CCOC(=O)c1ccccc1, O=C[CH]OC(=O)c1ccccc1 + [H], 368.3
acetyl: CC(=O)COC(=O)c1ccccc1, CC(=O)[CH]OC(=O)c1ccccc1 + [H], 372.9
carbamoyl: NC(=O)COC(=O)c1ccccc1, NC(=O)[CH]OC(=O)c1ccccc1 + [H], 387.6
mercapto: O=C(OCS)c1ccccc1, O=C(O[CH]S)c1ccccc1 + [H], 404.4
chloro: O=C(OCCl)c1ccccc1, O=C(O[CH]Cl)c1ccccc1 + [H], 405.3
aminomethyl: NCCOC(=O)c1ccccc1, NC[CH]OC(=O)c1ccccc1 + [H], 410.1
ethyl: CCCOC(=O)c1ccccc1, CC[CH]OC(=O)c1ccccc1 + [H], 410.2
isopropyl: CC(C)COC(=O)c1ccccc1, CC(C)[CH]OC(=O)c1ccccc1 + [H], 410.5
tert-butyl: CC(C)(C)COC(=O)c1ccccc1, CC(C)(C)[CH]OC(=O)c1ccccc1 + [H], 412.5
hydroxymethyl: O=C(OCCO)c1ccccc1, O=C(O[CH]CO)c1ccccc1 + [H], 414.9
trifluoromethyl: O=C(OCC(F)(F)F)c1ccccc1, O=C(O[CH]C(F)(F)F)c1ccccc1 + [H], 416.8
fluoro: O=C(OCF)c1ccccc1, O=C(O[CH]F)c1ccccc1 + [H], 423.6

Exchange of chlorine for hydroxyl with O:

substituent: molecule, product, reaction enthalpy (kJ/mol)
chloro: N#CCC(Cl)Cl, N#CCC(O)Cl + Cl, -8.8
acetamido: CC(=O)NC(Cl)CC#N, CC(=O)NC(O)CC#N + Cl, -7.8
cyano: N#CCC(Cl)C#N, N#CCC(O)C#N + Cl, 3.7
hydroxymethyl: N#CCC(Cl)CO, N#CCC(O)CO + Cl, 11.8
ethyl: CCC(Cl)CC#N, CCC(O)CC#N + Cl, 14.9
isopropyl: CC(C)C(Cl)CC#N, CC(C)C(O)CC#N + Cl, 16.0
H: N#CCCCl, N#CCCO + Cl, 16.9